## Reaction enthalpies from bond strengths (computed, isolated molecules, 298.15 K, bond dissociation enthalpies in kJ/mol, ±2 kJ/mol)

COC(=O)C=CN(C)C + OO -> COC(=O)C=CN(C)CO + O; broken C-H in COC(=O)C=CN(C)C 380.8, O-O in OO 209.5; formed C-O in COC(=O)C=CN(C)CO 374.8, H-O in O 496.4; ΔH 590.3 - 871.2 = -280.9 kJ/mol

CSc1ccc(C(C)(C)C)cn1 + Cl -> CCl + CSc1ccc(C(C)C)cn1; broken C-C in CSc1ccc(C(C)(C)C)cn1 316.7, Cl-H in Cl 431.1; formed C-Cl in CCl 349.7, C-H in CSc1ccc(C(C)C)cn1 362.4; ΔH 747.8 - 712.1 = 35.7 kJ/mol